# Computed tautomeric equilibria (isolated molecules, 298.15 K, machine-learned potential, ±1.5 kJ/mol)

tautomer A,tautomer B,ΔH (A to B) (kJ/mol),ΔG (A to B) (kJ/mol),B at equilibrium (%)
OCCOC(=S)CBr,OCCOC(S)=CBr,60,59,<1